# Enthalpies of isomers, computed (gas phase, 298.15 K)

## C6H4ClNO (±0.018 eV)

isomer: enthalpy above the lowest of these (eV)
- O=Cc1cncc(Cl)c1: 0.000
- O=Cc1cnccc1Cl: 0.042
- N#Cc1ccc(CCl)o1: 0.550
- N#CCc1ccc(Cl)o1: 0.680

## C8H12O2 (±0.02 eV)

- OCC[C@@H]1C=C[C@H](O)C=C1: 0.000
- COC[C@@H]1C=C[C@@H](O)C=C1: 0.433
- CO[C@@H]1C=C[C@H](OC)C=C1: 0.927

## C8H11NO (±0.009 eV)

- C#CC/C=C/CNC(C)=O: 0.000
- C#CC/C=C\CNC(C)=O: 0.049

## C2H6BNO3 (±0.007 eV)

- C/C(=N\O)B(O)O: 0.000
- C/C(=N/O)B(O)O: 0.057

## C9H9N7O5S (±0.04 eV)

- COC(=O)OCc1cc(C(=O)Oc2nsnc2NN)nnn1: 0.000
- CN[C@H]1Oc2snnc2[C@]1(O)NC(=O)c1nc([N+](=O)[O-])c[nH]1: 0.977

## C12H19N3S (±0.011 eV)

- C[C@H]1CSCN[C@H]1CCCc1cnccn1: 0.000
- C[C@H]1CSCN[C@@H]1CCCc1cnccn1: 0.017

## C12H13N7O4 (±0.04 eV)

- CN/C=C(\Cn1cnc(C(=O)O)n1)c1ncnc(C(=O)OC)n1: 0.000
- C#Cn1nc(NC(=O)N(C(=O)COCC)c2cnc[nH]2)nc1O: 2.328

## C18H23NO3 (±0.014 eV)

- C#Cc1ccc([C@H](O)N[C@@H]2CCCCCO2)cc1[C@@H](C)C=O: 0.000
- C#Cc1ccc([C@H](O)N[C@H]2CCCCCO2)cc1[C@H](C)C=O: 0.010
- C#Cc1ccc([C@H](O)N[C@H]2CCCCCO2)cc1[C@@H](C)C=O: 0.031
- C#Cc1ccc([C@H](O)N[C@@H]2CCCCCO2)cc1[C@H](C)C=O: 0.130